**Bonds broken and formed, calculated (gas phase, 298.15 K, bond dissociation enthalpies in kcal/mol, ±0.5 kcal/mol)**

O=CN1CCC(F)CC1=O + methane (C) → acetaldehyde (CC=O) + O=C1CC(F)CCN1: ΔH 11.6 kcal/mol
  broken: C-N in O=CN1CCC(F)CC1=O 99.4, C-H in methane (C) 104.7
  formed: C-C in acetaldehyde (CC=O) 84.4, N-H in O=C1CC(F)CCN1 108.1